Calculated effects of one substituent (gas phase, 298.15 K, ±0.6 kcal/mol)

**Bond dissociation enthalpy**

{"substituent": "4-fluorophenyl", "molecule": "CC(C)CC(CC=O)c1ccc(F)cc1", "product": "CC(C)CC(C[C]=O)c1ccc(F)cc1 + [H]", "bond_dissociation_enthalpy_kcal_per_mol": 88.4}
{"substituent": "methyl", "molecule": "CC(C)CC(C)CC=O", "product": "CC(C)CC(C)C[C]=O + [H]", "bond_dissociation_enthalpy_kcal_per_mol": 88.9}
{"substituent": "amino", "molecule": "CC(C)CC(N)CC=O", "product": "CC(C)CC(N)C[C]=O + [H]", "bond_dissociation_enthalpy_kcal_per_mol": 89.1}
{"substituent": "benzyl", "molecule": "CC(C)CC(CC=O)Cc1ccccc1", "product": "CC(C)CC(C[C]=O)Cc1ccccc1 + [H]", "bond_dissociation_enthalpy_kcal_per_mol": 88.7}
{"substituent": "nitro", "molecule": "CC(C)CC(CC=O)[N+](=O)[O-]", "product": "CC(C)CC(C[C]=O)[N+](=O)[O-] + [H]", "bond_dissociation_enthalpy_kcal_per_mol": 88.9}

{"substituent": "bromo", "molecule": "O=C(NCBr)c1cccc(O)c1", "product": "O=[C]c1cccc(O)c1 + [NH]CBr", "bond_dissociation_enthalpy_kcal_per_mol": 96.1}
{"substituent": "H", "molecule": "CNC(=O)c1cccc(O)c1", "product": "C[NH] + O=[C]c1cccc(O)c1", "bond_dissociation_enthalpy_kcal_per_mol": 96.5}
{"substituent": "carbamoyl", "molecule": "NC(=O)CNC(=O)c1cccc(O)c1", "product": "[NH]CC(N)=O + O=[C]c1cccc(O)c1", "bond_dissociation_enthalpy_kcal_per_mol": 96.1}
{"substituent": "carboxy", "molecule": "O=C(O)CNC(=O)c1cccc(O)c1", "product": "[NH]CC(=O)O + O=[C]c1cccc(O)c1", "bond_dissociation_enthalpy_kcal_per_mol": 97.2}
{"substituent": "formyl", "molecule": "O=CCNC(=O)c1cccc(O)c1", "product": "[NH]CC=O + O=[C]c1cccc(O)c1", "bond_dissociation_enthalpy_kcal_per_mol": 97.7}

**Hydrogenation of the C#C bond to C=C with [H][H]**

{"substituent": "phenyl", "molecule": "CSCC#CCc1ccccc1", "product": "CSCC=CCc1ccccc1", "reaction_enthalpy_kcal_per_mol": -42.4}
{"substituent": "acetyl", "molecule": "CSCC#CCC(C)=O", "product": "CSCC=CCC(C)=O", "reaction_enthalpy_kcal_per_mol": -41.6}
{"substituent": "mercapto", "molecule": "CSCC#CCS", "product": "CSCC=CCS", "reaction_enthalpy_kcal_per_mol": -42.8}
{"substituent": "H", "molecule": "CC#CCSC", "product": "CC=CCSC", "reaction_enthalpy_kcal_per_mol": -40.4}
{"substituent": "methylthio", "molecule": "CSCC#CCSC", "product": "CSCC=CCSC", "reaction_enthalpy_kcal_per_mol": -42.2}